Heats of reaction (computed, isolated molecules, 298.15 K, ±0.04 eV)

| reaction | type | reaction enthalpy (eV) |
| --- | --- | --- |
| CC(C)CC[N+](C)(C)[O-] + ClCl → CC(CCl)CC[N+](C)(C)[O-] + Cl | chlorination of a saturated carbon | -1.326 |
| CC(C)CC[N+](C)(C)[O-] + C → CC + CCCC[N+](C)(C)[O-] | exchange of groups with methane | 0.183 |
| CC(C)CC[N+](C)(C)[O-] + ClCl → CC(C)CC[N+](C)([O-])CCl + Cl | chlorination of a saturated carbon | -1.285 |
| CC(C)CC[N+](C)(C)[O-] + C → CCC(C)C + C[N+](C)(C)[O-] | exchange of groups with methane | 0.190 |
| CS(=O)COC(=O)Cc1ccc(N)cc1 + ClCl → CS(=O)COC(=O)C(Cl)c1ccc(N)cc1 + Cl | chlorination of a saturated carbon | -1.052 |
| CS(=O)COC(=O)Cc1ccc(N)cc1 + C → CCc1ccc(N)cc1 + CS(=O)COC=O | exchange of groups with methane | 0.521 |
| CS(=O)COC(=O)Cc1ccc(N)cc1 + O[N+](=O)[O-] → CS(=O)COC(=O)Cc1ccc(N)cc1[N+](=O)[O-] + O | nitration of the aromatic ring with nitric acid | -1.260 |
| CS(=O)COC(=O)Cc1ccc(N)cc1 + ClCl → CS(=O)C(Cl)OC(=O)Cc1ccc(N)cc1 + Cl | chlorination of a saturated carbon | -1.177 |
| C=C(C)CC(=NCc1ccc(N)cc1)OC + O → COC(CC(C)CO)=NCc1ccc(N)cc1 | addition of water to the C=C bond | -0.300 |
| C=C(C)CC(=NCc1ccc(N)cc1)OC + [H][H] → COC(CC(C)C)=NCc1ccc(N)cc1 | hydrogenation of the C=C bond | -1.226 |
| C=C(C)CC(=NCc1ccc(N)cc1)OC + ClCl → C=C(C)CC(=NCc1ccc(N)c(Cl)c1)OC + Cl | chlorination of the aromatic ring | -1.329 |
| C=C(C)CC(=NCc1ccc(N)cc1)OC + O[N+](=O)[O-] → C=C(C)CC(=NCc1ccc(N)c([N+](=O)[O-])c1)OC + O | nitration of the aromatic ring with nitric acid | -1.468 |